Electron affinities of radicals (computed, gas phase, 298.15 K, from a machine-learned potential, ±0.02 eV)

| radical | anion | electron affinity (eV) |
| --- | --- | --- |
| CC([O])(C#N)c1ccco1 | CC([O-])(C#N)c1ccco1 | 3.117 |